Enthalpies of homolysis of O=C1OC(CO)CC1Cc1ccccc1 (calculated, isolated molecules, 298.15 K, machine-learned potential, ±3 kJ/mol):

bond: radicals formed | enthalpy of homolysis (kJ/mol)
C-C: O=C1O[CH]CC1Cc1ccccc1 + [CH2]O | 368.1
C-O: [CH2]C1CC(Cc2ccccc2)C(=O)O1 + [OH] (hydroxyl radical) | 403.8
C-C: O=C1[CH]CC(CO)O1 + [CH2]c1ccccc1 (benzyl radical) | 307.9
C-C: [CH2]C1CC(CO)OC1=O + [c]1ccccc1 (phenyl radical) | 436.9
C-H: O=C1O[C](CO)CC1Cc1ccccc1 + [H] (hydrogen atom) | 407.5
C-H: O=C1OC([CH]O)CC1Cc1ccccc1 + [H] (hydrogen atom) | 401.9
O-H: [O]CC1CC(Cc2ccccc2)C(=O)O1 + [H] (hydrogen atom) | 449.1
C-H: O=C1OC(CO)[CH]C1Cc1ccccc1 + [H] (hydrogen atom) | 416.7
C-H: O=C1OC(CO)C[C]1Cc1ccccc1 + [H] (hydrogen atom) | 382.1
C-H: O=C1OC(CO)CC1[CH]c1ccccc1 + [H] (hydrogen atom) | 375.6
C-H: O=C1OC(CO)CC1Cc1[c]cccc1 + [H] (hydrogen atom) | 469.9
C-H: O=C1OC(CO)CC1Cc1c[c]ccc1 + [H] (hydrogen atom) | 471.1
C-H: O=C1OC(CO)CC1Cc1cc[c]cc1 + [H] (hydrogen atom) | 472.7